**Calculated conformers (isolated molecules, atoms numbered as in the SMILES, hydrogens last, ±0.4 kJ/mol)**

**CP(C)c1cccc(CN[C@@H]2CC[C@@H]([N+](=O)[O-])C[C@@]2(N)CCO)c1**

conformer: shape, ΔE (kJ/mol)
1: C1-P2-C4-C5 -2°; C7-C8-C9-N10 103°; C8-C9-N10-C11 -84°; C9-N10-C11-C12 -77°; C13-C14-N15-O16 -135°; N10 on C11 equatorial; N15 on C14 equatorial; N20 on C19 axial; C21 on C19 equatorial; hydrogen bond N20-H···O23 2.29 Å; hydrogen bond O23-H···N10 1.89 Å, 0.0
2: C1-P2-C4-C5 -4°; C7-C8-C9-N10 74°; C8-C9-N10-C11 171°; C9-N10-C11-C12 -83°; C13-C14-N15-O16 58°; N10 on C11 equatorial; N15 on C14 equatorial; N20 on C19 axial; C21 on C19 equatorial; hydrogen bond O23-H···N10 1.92 Å, 5.3
3: C1-P2-C4-C5 -41°; C7-C8-C9-N10 42°; C8-C9-N10-C11 78°; C9-N10-C11-C12 -50°; C13-C14-N15-O16 47°; N10 on C11 equatorial; N15 on C14 equatorial; N20 on C19 axial; C21 on C19 equatorial; hydrogen bond O23-H···N10 1.88 Å, 14.4
4: C1-P2-C4-C5 42°; C7-C8-C9-N10 77°; C8-C9-N10-C11 58°; C9-N10-C11-C12 -114°; C13-C14-N15-O16 -133°; N10 on C11 equatorial; N15 on C14 equatorial; N20 on C19 axial; C21 on C19 equatorial, 15.3
5: C1-P2-C4-C5 -167°; C7-C8-C9-N10 80°; C8-C9-N10-C11 57°; C9-N10-C11-C12 -100°; C13-C14-N15-O16 56°; N10 on C11 equatorial; N15 on C14 equatorial; N20 on C19 axial; C21 on C19 equatorial, 19.3

**CP(C)c1cccc(CN[C@@H]2CC[C@@H]([N+](=O)[O-])C[C@]2(N)CCO)c1**

1: C1-P2-C4-C5 176°; C7-C8-C9-N10 -76°; C8-C9-N10-C11 -55°; C9-N10-C11-C12 -72°; C13-C14-N15-O16 59°; N10 on C11 equatorial; N15 on C14 equatorial; N20 on C19 equatorial; C21 on C19 axial; hydrogen bond N10-H···N20 2.26 Å; hydrogen bond O23-H···N10 1.86 Å, 0.0
2: C1-P2-C4-C5 176°; C7-C8-C9-N10 -131°; C8-C9-N10-C11 176°; C9-N10-C11-C12 -77°; C13-C14-N15-O16 88°; N10 on C11 equatorial; N15 on C14 equatorial; N20 on C19 equatorial; C21 on C19 axial, 16.0
3: C1-P2-C4-C5 109°; C7-C8-C9-N10 -120°; C8-C9-N10-C11 173°; C9-N10-C11-C12 -149°; C13-C14-N15-O16 -148°; N10 on C11 equatorial; N15 on C14 equatorial; N20 on C19 equatorial; C21 on C19 axial; hydrogen bond N20-H···O23 2.14 Å, 24.8
4: C1-P2-C4-C5 57°; C7-C8-C9-N10 -61°; C8-C9-N10-C11 179°; C9-N10-C11-C12 28°; C13-C14-N15-O16 79°; N10 on C11 equatorial; N15 on C14 equatorial; N20 on C19 equatorial; C21 on C19 axial, 26.7
5: C1-P2-C4-C5 -87°; C7-C8-C9-N10 -64°; C8-C9-N10-C11 -70°; C9-N10-C11-C12 -76°; C13-C14-N15-O16 44°; N10 on C11 equatorial; N15 on C14 equatorial; N20 on C19 equatorial; C21 on C19 axial, 27.3

**CP(C)c1cccc(CN[C@@H]2CC[C@H]([N+](=O)[O-])C[C@@]2(N)CCO)c1**

1: C1-P2-C4-C5 131°; C7-C8-C9-N10 77°; C8-C9-N10-C11 59°; C9-N10-C11-C12 -97°; C13-C14-N15-O16 125°; N10 on C11 axial; N15 on C14 equatorial; N20 on C19 equatorial; C21 on C19 axial; hydrogen bond O23-H···N20 1.97 Å, 0.0
2: C1-P2-C4-C5 -171°; C7-C8-C9-N10 83°; C8-C9-N10-C11 62°; C9-N10-C11-C12 -99°; C13-C14-N15-O16 -51°; N10 on C11 axial; N15 on C14 equatorial; N20 on C19 equatorial; C21 on C19 axial, 7.0
3: C1-P2-C4-C5 129°; C7-C8-C9-N10 132°; C8-C9-N10-C11 -72°; C9-N10-C11-C12 -81°; C13-C14-N15-O16 127°; N10 on C11 axial; N15 on C14 equatorial; N20 on C19 equatorial; C21 on C19 axial, 12.7
4: C1-P2-C4-C5 176°; C7-C8-C9-N10 128°; C8-C9-N10-C11 -70°; C9-N10-C11-C12 -84°; C13-C14-N15-O16 123°; N10 on C11 axial; N15 on C14 equatorial; N20 on C19 equatorial; C21 on C19 axial, 14.2
5: C1-P2-C4-C5 -114°; C7-C8-C9-N10 -115°; C8-C9-N10-C11 58°; C9-N10-C11-C12 -117°; C13-C14-N15-O16 -30°; N10 on C11 axial; N15 on C14 equatorial; N20 on C19 equatorial; C21 on C19 axial, 16.2

**CP(C)c1cccc(CN[C@@H]2CC[C@H]([N+](=O)[O-])C[C@]2(N)CCO)c1**

1: C1-P2-C4-C5 2°; C7-C8-C9-N10 76°; C8-C9-N10-C11 60°; C9-N10-C11-C12 -100°; C13-C14-N15-O16 128°; N10 on C11 axial; N15 on C14 equatorial; N20 on C19 axial; C21 on C19 equatorial; hydrogen bond N20-H···O23 2.15 Å, 0.0
2: C1-P2-C4-C5 112°; C7-C8-C9-N10 -62°; C8-C9-N10-C11 -67°; C9-N10-C11-C12 -74°; C13-C14-N15-O16 180°; N10 on C11 equatorial; N15 on C14 axial; N20 on C19 equatorial; C21 on C19 axial; hydrogen bond N10-H···O23 1.99 Å, 2.3
3: C1-P2-C4-C5 -112°; C7-C8-C9-N10 -102°; C8-C9-N10-C11 59°; C9-N10-C11-C12 -97°; C13-C14-N15-O16 9°; N10 on C11 equatorial; N15 on C14 axial; N20 on C19 equatorial; C21 on C19 axial, 3.8
4: C1-P2-C4-C5 9°; C7-C8-C9-N10 125°; C8-C9-N10-C11 -70°; C9-N10-C11-C12 -75°; C13-C14-N15-O16 -180°; N10 on C11 equatorial; N15 on C14 axial; N20 on C19 equatorial; C21 on C19 axial; hydrogen bond N10-H···O23 2.01 Å, 5.3
5: C1-P2-C4-C5 51°; C7-C8-C9-N10 76°; C8-C9-N10-C11 60°; C9-N10-C11-C12 -103°; C13-C14-N15-O16 131°; N10 on C11 axial; N15 on C14 equatorial; N20 on C19 axial; C21 on C19 equatorial; hydrogen bond N20-H···O23 2.15 Å, 6.7

**COC(=O)[C@@H]1NCC[C@@H](F)[C@@H]1C(=O)Nc1cccc(N(C)CF)c1**

1: C1-O2-C3-O4 1°; O2-C3-C5-N6 -166°; C9-C11-C12-O13 -42°; C11-C12-N14-C15 170°; C12-N14-C15-C16 177°; C3 on C5 equatorial; F10 on C9 axial; C12 on C11 axial, 0.0
2: C1-O2-C3-O4 1°; O2-C3-C5-N6 -80°; C9-C11-C12-O13 132°; C11-C12-N14-C15 -177°; C12-N14-C15-C16 170°; C3 on C5 axial; F10 on C9 equatorial; C12 on C11 equatorial; hydrogen bond N14-H···O4 2.08 Å, 4.4
3: C1-O2-C3-O4 1°; O2-C3-C5-N6 -146°; C9-C11-C12-O13 42°; C11-C12-N14-C15 179°; C12-N14-C15-C16 -175°; C3 on C5 equatorial; F10 on C9 axial; C12 on C11 axial; hydrogen bond N14-H···O4 1.89 Å, 5.0
4: C1-O2-C3-O4 0°; O2-C3-C5-N6 -79°; C9-C11-C12-O13 133°; C11-C12-N14-C15 -179°; C12-N14-C15-C16 -10°; C3 on C5 axial; F10 on C9 equatorial; C12 on C11 equatorial; hydrogen bond N14-H···O4 2.09 Å, 8.9
5: C1-O2-C3-O4 -5°; O2-C3-C5-N6 95°; C9-C11-C12-O13 -141°; C11-C12-N14-C15 178°; C12-N14-C15-C16 -177°; C3 on C5 axial; F10 on C9 equatorial; C12 on C11 equatorial, 9.5

**COC(=O)[C@@H]1NCC[C@@H](F)[C@H]1C(=O)Nc1cccc(N(C)CF)c1**

1: C1-O2-C3-O4 1°; O2-C3-C5-N6 -31°; C9-C11-C12-O13 127°; C11-C12-N14-C15 179°; C12-N14-C15-C16 -170°; C3 on C5 axial; F10 on C9 equatorial; C12 on C11 axial, 0.0
2: C1-O2-C3-O4 2°; O2-C3-C5-N6 -125°; C9-C11-C12-O13 -61°; C11-C12-N14-C15 177°; C12-N14-C15-C16 -175°; C3 on C5 equatorial; F10 on C9 axial; C12 on C11 equatorial, 2.5
3: C1-O2-C3-O4 1°; O2-C3-C5-N6 -41°; C9-C11-C12-O13 123°; C11-C12-N14-C15 180°; C12-N14-C15-C16 9°; C3 on C5 axial; F10 on C9 equatorial; C12 on C11 axial, 3.4
4: C1-O2-C3-O4 -1°; O2-C3-C5-N6 51°; C9-C11-C12-O13 -58°; C11-C12-N14-C15 179°; C12-N14-C15-C16 -178°; C3 on C5 equatorial; F10 on C9 axial; C12 on C11 equatorial; hydrogen bond N14-H···O4 2.13 Å, 10.2
5: C1-O2-C3-O4 1°; O2-C3-C5-N6 -29°; C9-C11-C12-O13 -1°; C11-C12-N14-C15 -180°; C12-N14-C15-C16 -175°; hydrogen bond N14-H···O4 1.88 Å, 21.8